Bonds broken and formed, calculated (gas phase, 298.15 K, bond dissociation enthalpies in kcal/mol, from a machine-learned potential, ±0.5 kcal/mol):

O=C(C[SiH3])CCl + chloromethane, CCl → CCC(=O)C[SiH3] + chlorine, ClCl: ΔH 17.1 kcal/mol
  broken: C-Cl in O=C(C[SiH3])CCl 76.1, C-Cl in chloromethane, CCl 83.6
  formed: C-C in CCC(=O)C[SiH3] 84.8, Cl-Cl in chlorine, ClCl 57.8

O=C(C[SiH3])[N+](=O)[O-] + chloromethane, CCl → C[SiH3] + O=C(CCl)[N+](=O)[O-]: ΔH 4.5 kcal/mol
  broken: Si-C in O=C(C[SiH3])[N+](=O)[O-] 82.4, C-Cl in chloromethane, CCl 83.6
  formed: Si-C in C[SiH3] 88.8, C-Cl in O=C(CCl)[N+](=O)[O-] 72.7

O=C(Cl)CC1CC1 + hydrogen sulfide, S → mercaptocyclopropane, SC1CC1 + acetyl chloride, CC(=O)Cl: ΔH 4.1 kcal/mol
  broken: C-C in O=C(Cl)CC1CC1 94.6, S-H in hydrogen sulfide, S 90.9
  formed: C-S in mercaptocyclopropane, SC1CC1 83.5, C-H in acetyl chloride, CC(=O)Cl 97.9